Vibrations (calculated, isolated molecules, harmonic)

COc1ccc([C@@H]2C(=O)NC(=O)[C@@H]2C=O)cc1, C12H11NO4

Harmonic vibrations (cm^-1): 23, 28, 45, 62, 99, 121, 138, 170, 204, 223, 260, 312, 320, 352, 378, 421, 447, 469, 530, 535, 591, 625, 642, 646, 654, 694, 726, 749, 792, 825, 836, 845, 918, 940, 953, 958, 973, 1030, 1050, 1081, 1123, 1136, 1183, 1189, 1203, 1212, 1215, 1226, 1255, 1290, 1300, 1312, 1340, 1357, 1361, 1375, 1424, 1457, 1481, 1508, 1517, 1557, 1629, 1664, 1778, 1805, 1847, 2973, 3025, 3080, 3095, 3102, 3163, 3176, 3178, 3209, 3224, 3620
Zero-point energy: 563.8 kJ/mol
Entropy at 298.15 K (vibrations below 60 cm^-1 counted as 60): 518.7 J/(mol K)
Rotational constants (GHz): 0.857, 0.290, 0.252

COc1ccc([C@@H]2C(=O)NC(=O)[C@H]2CN)cc1, C12H14N2O3

Harmonic vibrations (cm^-1): 24, 34, 52, 93, 104, 117, 137, 173, 198, 213, 243, 267, 296, 320, 371, 405, 423, 437, 492, 530, 561, 570, 614, 636, 644, 660, 663, 738, 752, 794, 824, 836, 840, 871, 910, 937, 943, 959, 975, 1003, 1032, 1083, 1091, 1129, 1130, 1182, 1183, 1196, 1198, 1209, 1214, 1235, 1275, 1293, 1322, 1338, 1339, 1355, 1367, 1379, 1389, 1420, 1456, 1480, 1506, 1507, 1518, 1558, 1630, 1663, 1667, 1796, 1839, 3021, 3027, 3042, 3051, 3084, 3090, 3160, 3172, 3172, 3207, 3222, 3511, 3599, 3624
Zero-point energy: 661.7 kJ/mol
Entropy at 298.15 K (vibrations below 60 cm^-1 counted as 60): 524.6 J/(mol K)
Rotational constants (GHz): 1.015, 0.242, 0.218

COc1ccc([C@@H]2C(=O)NC(=O)[C@@H]2CO)cc1, C12H13NO4

Harmonic vibrations (cm^-1): 21, 26, 52, 95, 114, 136, 151, 165, 198, 221, 261, 312, 320, 360, 380, 418, 422, 454, 529, 537, 543, 567, 631, 644, 651, 691, 699, 731, 767, 792, 818, 826, 845, 863, 931, 951, 975, 1005, 1030, 1039, 1082, 1091, 1129, 1134, 1183, 1196, 1201, 1213, 1222, 1229, 1241, 1266, 1291, 1310, 1338, 1340, 1364, 1365, 1377, 1391, 1452, 1457, 1480, 1507, 1517, 1518, 1556, 1630, 1665, 1788, 1839, 3024, 3024, 3056, 3090, 3093, 3108, 3161, 3168, 3173, 3209, 3222, 3618, 3766
Zero-point energy: 629.6 kJ/mol
Entropy at 298.15 K (vibrations below 60 cm^-1 counted as 60): 516.6 J/(mol K)
Rotational constants (GHz): 0.853, 0.275, 0.237

COc1ccc([C@@H]2C(=O)NC(=O)[C@H]2CO)cc1, C12H13NO4

Harmonic vibrations (cm^-1): 22, 37, 52, 84, 99, 113, 136, 173, 191, 211, 250, 269, 320, 371, 395, 411, 424, 438, 490, 531, 567, 574, 613, 638, 645, 661, 666, 737, 759, 796, 824, 839, 846, 898, 935, 941, 959, 975, 1017, 1031, 1082, 1099, 1121, 1130, 1178, 1183, 1197, 1200, 1214, 1229, 1246, 1272, 1294, 1331, 1337, 1340, 1359, 1378, 1385, 1407, 1417, 1457, 1480, 1505, 1507, 1517, 1558, 1631, 1668, 1797, 1842, 3023, 3037, 3047, 3057, 3092, 3112, 3161, 3167, 3175, 3207, 3222, 3622, 3826
Zero-point energy: 628.3 kJ/mol
Entropy at 298.15 K (vibrations below 60 cm^-1 counted as 60): 523.3 J/(mol K)
Rotational constants (GHz): 1.021, 0.241, 0.217